Calculated positions (Å) and forces (eV/Å, ±0.009), distorted molecules. Atoms in the order of the SMILES, hydrogens last

**CC/C=C/c1cccc(-c2ccc(C#N)cc2)c1**

Energy above the relaxed shape: 3.734 eV

Positions:
C1 4.314 2.197 1.809
C2 4.188 0.674 1.804
C3 2.850 0.228 1.308
C4 1.985 -0.501 2.021
C5 0.657 -0.950 1.583
C6 -0.005 -1.934 2.323
C7 -1.252 -2.403 1.929
C8 -1.863 -1.894 0.793
C9 -1.605 -1.034 -0.076
C10 -1.886 -0.323 -1.150
C11 -2.607 -1.139 -2.028
C12 -3.231 -0.606 -3.145
C13 -3.140 0.763 -3.403
C14 -3.786 1.319 -4.556
N15 -4.309 1.768 -5.486
C16 -2.424 1.589 -2.536
C17 -1.805 1.046 -1.422
C18 0.021 -0.434 0.450
H19 3.583 2.641 2.482
H20 5.308 2.507 2.127
H21 4.140 2.600 0.812
H22 4.968 0.255 1.164
H23 4.354 0.281 2.808
H24 2.589 0.540 0.300
H25 2.278 -0.821 3.016
H26 0.467 -2.334 3.212
H27 -1.752 -3.162 2.514
H28 -2.844 -2.242 0.502
H29 -2.662 -2.202 -1.843
H30 -3.781 -1.243 -3.823
H31 -2.364 2.650 -2.737
H32 -1.271 1.693 -0.740
H33 0.511 0.332 -0.134

Forces:
C1 0.040 -0.030 -0.007
C2 -0.008 0.040 0.011
C3 0.040 -0.017 0.011
C4 0.125 0.065 -0.003
C5 -0.465 1.152 -1.903
C6 -1.408 -1.081 0.262
C7 1.849 0.136 1.133
C8 -5.128 -4.689 1.822
C9 12.265 5.619 3.957
C10 -3.838 0.924 -4.767
C11 -0.626 0.403 -1.640
C12 0.031 -0.184 -0.185
C13 -0.085 -0.052 -0.075
C14 0.030 -0.023 0.085
N15 -0.023 0.021 -0.050
C16 0.176 -0.148 0.041
C17 0.313 0.224 0.341
C18 -2.121 -1.322 0.208
H19 -0.013 0.010 0.008
H20 -0.021 -0.007 0.000
H21 -0.003 0.009 -0.002
H22 0.006 -0.002 -0.009
H23 0.000 -0.008 0.009
H24 0.001 -0.025 0.021
H25 0.004 0.008 0.026
H26 -0.043 -0.022 0.006
H27 -0.028 0.069 -0.118
H28 -0.840 -1.123 0.892
H29 -0.049 0.024 0.023
H30 -0.020 0.031 -0.011
H31 0.027 -0.031 0.038
H32 -0.063 0.005 0.074
H33 -0.129 0.023 -0.198

**C=CCCC(=O)O/N=C\CF**

Energy above the relaxed shape: 0.458 eV

Positions:
C1 -0.280 -3.878 0.924
C2 0.312 -2.880 0.192
C3 1.171 -1.860 0.868
C4 0.576 -0.416 0.787
C5 0.599 0.058 -0.649
O6 1.148 -0.506 -1.551
O7 0.112 1.282 -0.890
N8 -0.526 1.924 0.227
C9 -0.988 3.048 -0.065
C10 -0.922 3.616 -1.490
F11 -1.472 4.868 -1.433
H12 -0.923 -4.606 0.380
H13 -0.173 -4.008 1.955
H14 0.149 -2.791 -0.828
H15 2.147 -1.890 0.451
H16 1.279 -2.077 1.902
H17 -0.465 -0.427 1.145
H18 1.170 0.232 1.402
H19 -1.440 3.660 0.704
H20 -1.457 2.995 -2.127
H21 0.137 3.712 -1.845

Forces:
C1 -0.249 0.617 -3.531
C2 -0.555 -1.443 3.549
C3 -1.090 0.970 -0.501
C4 -0.352 -1.814 -0.647
C5 1.069 -0.396 1.094
O6 -0.281 -0.083 -0.214
O7 -1.220 1.846 -0.483
N8 0.724 -1.754 1.193
C9 0.299 1.019 -2.321
C10 1.939 0.859 2.067
F11 -0.314 0.422 -0.290
H12 0.538 0.567 0.606
H13 0.302 -0.001 1.365
H14 -0.237 0.051 -1.717
H15 0.894 0.244 -0.521
H16 -0.040 -0.409 0.950
H17 0.491 0.144 0.032
H18 0.072 0.590 0.220
H19 -0.049 -0.245 0.112
H20 -1.021 -0.973 -1.323
H21 -0.918 -0.210 0.360